Bond lengths and angles, computed (isolated molecules, atoms numbered as in the SMILES, hydrogens last):

C/N=C(/CC(C)=O)CC(N)=O:

bond	length (Å)
C1-N2	1.453
N2=C3	1.272
C3-C4	1.505
C4-C5	1.512
C5-C6	1.504
C5=O7	1.214
C3-C8	1.518
C8-C9	1.527
C9-N10	1.351
C9=O11	1.217
C1-H12	1.091
C1-H13	1.091
C1-H14	1.086
C4-H15	1.095
C4-H16	1.091
C6-H17	1.089
C6-H18	1.091
C6-H19	1.085
C8-H20	1.090
C8-H21	1.091
N10-H22	1.008
N10-H23	1.003

angle	value (degrees)
C1-N2-C3	119.2
N2-C3-C4	116.7
N2-C3-C8	126.0
C4-C3-C8	117.3
C3-C4-C5	114.7
C4-C5-C6	116.2
C4-C5-O7	122.4
C6-C5-O7	121.4
C3-C8-C9	116.4
C8-C9-N10	115.0
C8-C9-O11	121.5
N10-C9-O11	123.5

C/N=C(\CC(C)=O)CC(N)=O:

bond	length (Å)
C1-N2	1.456
N2=C3	1.271
C3-C4	1.508
C4-C5	1.527
C5-C6	1.501
C5=O7	1.210
C3-C8	1.510
C8-C9	1.517
C9-N10	1.356
C9=O11	1.219
C1-H12	1.090
C1-H13	1.093
C1-H14	1.086
C4-H15	1.092
C4-H16	1.089
C6-H17	1.090
C6-H18	1.085
C6-H19	1.091
C8-H20	1.087
C8-H21	1.089
N10-H22	1.004
N10-H23	1.005

angle	value (degrees)
C1-N2-C3	118.7
N2-C3-C4	126.6
N2-C3-C8	117.9
C4-C3-C8	115.4
C3-C4-C5	111.8
C4-C5-C6	115.8
C4-C5-O7	121.2
C6-C5-O7	122.9
C3-C8-C9	108.8
C8-C9-N10	115.1
C8-C9-O11	121.9
N10-C9-O11	122.9